Enthalpies of homolysis, calculated (gas phase, 298.15 K, some bonds left out, ±0.5 kcal/mol)

C=Cc1cn[nH]n1:

bond: radicals formed | enthalpy of homolysis (kcal/mol)
C-C: [CH]=C + [c]1cn[nH]n1 | 124.0
C-H: C=Cc1[c]n[nH]n1 + [H] | 119.5
C-H: [CH]=Cc1cn[nH]n1 + [H] | 111.5
N-H: C=CC1=N[N]N=C1 + [H] | 103.0

CS(=O)(=O)C1CC(=O)N(C(F)(F)F)C1:

C-F: CS(=O)(=O)C1CC(=O)N([C](F)F)C1 + [F] | 124.6
C-H: [CH2]S(=O)(=O)C1CC(=O)N(C(F)(F)F)C1 + [H] | 104.8
C-N: CS(=O)(=O)C1C[N]C(=O)C1 + F[C](F)F | 100.5
C-H: CS(=O)(=O)[C]1CC(=O)N(C(F)(F)F)C1 + [H] | 98.6
C-H: CS(=O)(=O)C1[CH]C(=O)N(C(F)(F)F)C1 + [H] | 94.5
C-H: CS(=O)(=O)C1[CH]N(C(F)(F)F)C(=O)C1 + [H] | 94.4
C-S: [CH3] + O=C1CC([S](=O)=O)CN1C(F)(F)F | 72.8
C-S: C[S](=O)=O + O=C1C[CH]CN1C(F)(F)F | 68.4